# Geometry and vibrations (computed, isolated molecules, Å, at the energy minimum)

## C[C@@H]1CN[C@@H]2CC[C@@H](S(=O)(=O)Nc3ccnnc3)C[C@@]2(C)[C@@H]1S, C15H24N4O2S2

47
C15H24N4O2S2
C -0.178 -1.580 1.733
C -1.373 -0.529 -0.278
H -2.391 -0.532 0.099
O 3.480 1.919 0.074
H -2.461 1.179 2.967
H 1.105 2.708 1.357
C 0.761 0.543 -4.926
H 1.731 0.149 1.090
H 3.444 -0.011 -1.480
C 2.180 0.294 -3.062
C -0.957 2.135 1.124
C -1.386 -1.955 2.616
H 0.304 3.502 0.006
C 0.992 0.105 0.284
C 0.926 1.473 -0.388
H -0.022 0.895 2.574
H -2.739 -0.923 3.942
H -1.000 -2.676 3.340
H -1.308 0.260 -1.024
H 0.317 1.434 -1.293
H -1.039 -0.454 4.122
H 0.627 -1.325 2.432
N 2.985 0.726 -1.998
S 2.531 1.962 -0.989
H -2.273 -3.417 1.262
C 0.390 2.560 0.545
C -1.822 -0.711 3.391
H -0.465 -3.308 0.074
H 0.213 1.149 -5.634
C 2.035 -1.079 -3.301
H 1.581 2.218 -3.827
O 2.356 3.132 -1.785
C 1.515 1.145 -3.922
H -1.292 2.887 1.842
H -3.157 -1.886 1.349
C -0.829 0.793 1.823
H -1.717 2.078 0.342
C -2.577 -2.605 1.920
H 2.528 -1.806 -2.666
H -1.181 -1.468 -0.796
N -2.067 0.392 2.468
N 0.650 -0.770 -5.111
C -0.369 -0.318 0.856
H 1.324 -0.655 -0.424
H -3.237 -3.034 2.676
N 1.307 -1.586 -4.285
S 0.558 -3.010 0.880

Vibrational wavenumbers, cm⁻¹: 18, 23, 32, 67, 81, 96, 110, 137, 141, 160, 193, 213, 218, 230, 248, 277, 286, 291, 299, 314, 316, 319, 342, 360, 385, 386, 406, 435, 455, 487, 512, 522, 536, 557, 561, 576, 623, 657, 667, 677, 710, 761, 762, 797, 823, 843, 854, 873, 881, 885, 910, 921, 926, 929, 949, 962, 975, 983, 1000, 1014, 1015, 1024, 1038, 1066, 1072, 1102, 1111, 1115, 1133, 1139, 1177, 1178, 1185, 1195, 1200, 1202, 1224, 1268, 1276, 1278, 1286, 1303, 1305, 1309, 1321, 1322, 1340, 1346, 1358, 1366, 1379, 1387, 1389, 1401, 1410, 1418, 1421, 1429, 1462, 1482, 1489, 1490, 1492, 1500, 1502, 1507, 1512, 1514, 1534, 1607, 1627, 2714, 2878, 2939, 3003, 3031, 3038, 3041, 3043, 3050, 3058, 3067, 3080, 3086, 3096, 3111, 3114, 3122, 3147, 3161, 3167, 3194, 3228, 3527, 3569
Zero-point energy: 10.702 eV
Entropy at 298.15 K (vibrations below 60 cm^-1 counted as 60): 635.6 J/(mol K)
Rotational constants (GHz): 0.332, 0.164, 0.134

## C[C@@H]1CN[C@@H]2CC[C@@H](S(=O)(=O)Nc3ccnnc3)C[C@@]2(C)[C@H]1S, C15H24N4O2S2

47
C15H24N4O2S2
H 0.818 0.160 -1.269
N -2.209 1.996 -4.471
C -0.009 1.543 -3.980
C -1.103 3.201 -2.694
C 0.336 -2.831 2.650
C 0.903 0.333 -0.193
H -1.386 -1.307 -0.894
H -3.135 3.429 -3.361
H 1.965 0.317 0.059
C -1.308 -0.807 0.072
H 0.541 -2.441 -0.775
H -0.489 -1.336 3.762
H -0.642 1.869 -0.211
H 1.430 1.989 2.017
H -1.708 0.197 -0.051
H -0.053 2.931 1.906
S 2.623 -2.045 0.323
H -0.126 -3.591 3.281
C 0.049 2.479 -2.938
C 0.788 -2.172 0.253
S 1.319 2.999 -0.618
H 0.861 0.949 -4.236
C -1.057 -3.884 0.827
H 2.844 -3.358 0.215
H -1.164 -4.862 1.297
C -0.348 0.843 2.414
O 2.697 2.853 -0.287
H -0.266 1.004 3.491
C -2.200 2.904 -3.498
N -1.088 1.315 -4.713
N 1.246 2.638 -2.234
H -1.152 3.961 -1.930
H 1.320 -0.477 2.311
H 1.030 -4.108 1.102
H -1.412 0.855 2.171
H -1.943 -1.322 0.786
C 0.305 -3.296 1.197
H -1.155 -4.020 -0.250
N -0.415 -1.586 2.785
H 1.379 -2.711 2.969
C 0.246 -0.510 2.060
H 2.007 2.037 -2.513
H -1.877 -3.262 1.174
C 0.390 1.962 1.684
C 0.152 -0.786 0.549
C 0.368 1.715 0.174
O 0.628 4.230 -0.416

Vibrational wavenumbers, cm⁻¹: 18, 22, 35, 65, 88, 104, 119, 130, 143, 155, 177, 197, 204, 221, 226, 262, 285, 289, 296, 306, 309, 328, 346, 375, 386, 393, 399, 431, 450, 490, 503, 522, 526, 540, 550, 570, 621, 650, 676, 702, 707, 760, 783, 804, 817, 842, 854, 870, 879, 886, 909, 914, 925, 932, 936, 969, 979, 989, 1000, 1001, 1015, 1021, 1036, 1066, 1073, 1106, 1116, 1118, 1134, 1143, 1159, 1174, 1188, 1193, 1196, 1204, 1221, 1236, 1251, 1274, 1286, 1300, 1304, 1320, 1322, 1340, 1344, 1352, 1362, 1375, 1378, 1386, 1391, 1405, 1408, 1411, 1423, 1430, 1464, 1479, 1487, 1489, 1491, 1498, 1503, 1506, 1510, 1515, 1540, 1608, 1626, 2710, 2923, 2977, 3030, 3034, 3039, 3043, 3044, 3049, 3055, 3070, 3080, 3085, 3092, 3107, 3111, 3123, 3146, 3161, 3170, 3194, 3228, 3524, 3578
Zero-point energy: 10.701 eV
Entropy at 298.15 K (vibrations below 60 cm^-1 counted as 60): 638.1 J/(mol K)
Rotational constants (GHz): 0.346, 0.152, 0.133